## Enthalpies of isomers, computed (isolated molecules, 298.15 K)

### C15H16O3S (±3 kJ/mol)

isomer	ΔH relative to the lowest isomer listed (kJ/mol)
Cc1c(CCO)ccc2ccc(SCC(=O)O)cc12	0
CCc1ccc2c(S)ccc(CCO)c2c1C(=O)O	13
O=S(=O)(c1ccccc1)[C@H]1CCCc2ccoc2C1	140

### C13H13F3S (±1.1 kJ/mol)

isomer	ΔH relative to the lowest isomer listed (kJ/mol)
C=C[C@H](Cc1ccccc1)S/C=C/C(F)(F)F	0
C=C[C@H](Cc1ccccc1)S/C=C\C(F)(F)F	7